**Tautomeric equilibria (calculated, gas phase, 298.15 K, ±0.016 to 0.04 eV)**

tautomer A: tautomer B, ΔH (A to B) (eV), ΔG (A to B) (eV)
- N#CCC(=O)CCc1ccccc1: N#CCC(O)=CCc1ccccc1, 0.385, 0.388
- N#CC=C(O)CCc1ccccc1: N#CCC(O)=CCc1ccccc1, 0.258, 0.249
- COC(=O)COC(=O)OC=C(O)O: COC(=O)COC(=O)OCC(=O)O, -1.106, -1.122
- COC(O)=COC(=O)OC=C(O)O: COC(=O)COC(=O)OCC(=O)O, -2.346, -2.283
- COC(O)=COC(=O)OCC(=O)O: COC(=O)COC(=O)OCC(=O)O, -1.240, -1.228
- CC(C)(C)c1cc(C(O)=Nc2cnco2)no1: CC(C)(C)c1cc(C(=O)Nc2cnco2)no1, -0.355, -0.371
- C=C(O)OCC(=N)N: CC(=O)OCC(=N)N, -1.123, -1.146
- CC(C)(C)OC(OC(O)=C1C=CN=N1)C1=CNCC1=O: CC(C)(C)OC(OC(=O)c1cc[nH]n1)c1c[nH]cc1O, -1.370, -1.354
- CC(C)(C)OC(OC(=O)c1cc[nH]n1)C1C=NCC1=O: CC(C)(C)OC(OC(=O)c1cc[nH]n1)c1c[nH]cc1O, -0.285, -0.274
- CC(C)(C)OC(OC(=O)c1cc[nH]n1)C1C=NC=C1O: CC(C)(C)OC(OC(=O)c1cc[nH]n1)c1c[nH]cc1O, -0.615, -0.613
- CC(C)(C)OC(OC(=O)c1ccn[nH]1)C1C=NC=C1O: CC(C)(C)OC(OC(=O)c1cc[nH]n1)c1c[nH]cc1O, -0.523, -0.531
- N=C(O)C=CC=Nc1ccccc1: NC(=O)C=CC=Nc1ccccc1, -0.449, -0.482